**Geometry, computed (isolated molecules, Å, at the energy minimum)**

22
C8H13N
H 1.3697 -1.2105 1.1530
C -0.4625 -0.0641 1.3616
C -1.3171 -0.1911 0.1189
H 0.0894 -0.8639 -3.6448
H 1.3701 1.3996 2.7910
H -0.8983 -0.5022 2.2513
H -2.2565 -0.7120 0.2535
C -1.1926 1.1359 0.8281
H 2.7853 0.5347 0.1722
H -2.1657 -1.6943 -1.9502
H -0.6199 1.9001 0.3232
H -2.0434 1.5014 1.3832
C 1.0229 -0.1955 1.3015
C -0.6995 -0.3872 -1.2063
H 2.7391 0.2005 2.6722
H -1.3200 -1.5841 -4.1250
C 1.9106 0.8637 0.7127
H 1.4563 1.7646 0.3300
N -0.6519 -1.4926 -3.3776
H 0.2381 0.1205 -1.4058
C 1.8801 0.6525 2.2005
C -1.2341 -1.1761 -2.1432
SMILES: N/C=C/[C@@H]1C[C@@H]1C1CC1

22
C8H13N
H 1.0958 0.8220 0.8420
H 3.1086 -3.1687 -2.1074
C -0.9785 1.2227 1.3669
H -1.1035 -1.1341 0.0168
C -2.3757 1.4333 0.8592
C -1.4759 2.6155 1.0978
C -0.1088 -0.7293 -0.1338
C -0.0656 0.5122 -0.9822
N 2.9254 -2.7512 -1.2107
C 1.8104 -1.9079 -1.1949
H -2.5985 1.1712 -0.1642
H 0.8174 0.6918 -1.5766
H -0.9108 0.9460 2.4115
H -1.0747 3.1102 0.2254
H -0.9872 0.8424 -1.4384
C 0.0842 0.6226 0.5096
H -3.1875 1.2677 1.5505
H 2.9209 -3.4489 -0.4838
C 0.9867 -1.7248 -0.1589
H 1.1246 -2.3262 0.7354
H -1.6909 3.2609 1.9355
H 1.6839 -1.3275 -2.0998
SMILES: N/C=C/[C@@H]1C[C@H]1C1CC1

22
C8H13N
C 0.4381 0.8001 -1.3547
H -0.8688 -0.6797 -2.3419
H -0.9746 -3.0479 1.1062
H 0.8539 1.4116 1.1121
C -0.2963 -1.0770 0.3208
N 0.2903 2.2450 1.1870
H -1.4905 1.8618 -1.6503
C -0.7154 2.3171 0.2279
C -0.6855 1.6823 -0.9514
C 0.6315 -0.5713 -0.7267
H -0.4534 -1.0429 2.5450
C 0.2103 -1.2669 1.7239
C 0.1697 -0.4473 -2.1500
C -0.1008 -2.4633 0.8636
H 1.2534 -1.0498 1.9092
H 0.7345 -3.0299 0.4792
H 1.3632 1.3121 -1.5958
H -1.3178 -0.7350 0.2272
H 1.6619 -0.8795 -0.5902
H -1.5288 2.9872 0.4704
H -0.0272 2.3878 2.1305
H 0.8525 -0.7146 -2.9420
SMILES: N/C=C\[C@@H]1C[C@@H]1C1CC1

22
C8H13N
H 0.0205 1.9521 -0.3507
H 1.1826 0.0521 3.1354
H 0.9161 0.2936 -2.0295
H -0.8448 -0.9410 0.2028
H 2.7004 -1.2125 -1.1418
H 1.1106 0.2326 1.4729
C 0.7252 -1.8987 -1.9115
H 1.5573 -1.8111 0.1436
H -1.5883 1.0796 -2.0100
H -2.6722 0.4811 -0.6696
C -0.3958 1.1484 2.4741
H -2.1239 1.9389 1.6099
C 0.5950 -0.5044 -1.3719
C -0.7161 1.2515 0.0306
H -0.0272 -2.6133 -1.6121
C 1.6797 -1.4101 -0.8531
C -1.1654 1.4741 1.4263
C -0.5528 -0.1599 -0.4904
N 0.8929 0.6366 2.3709
C -1.6686 0.7075 -0.9988
H 1.1059 -2.0294 -2.9127
H -0.7310 1.3322 3.4857
SMILES: N/C=C\[C@@H]1C[C@H]1C1CC1

18
C6H10FN
C 0.6993 0.1525 -1.5820
F -1.4826 0.6892 -2.3169
C 1.6768 0.2336 -0.4387
H -1.2451 -0.3539 3.5852
C -0.3544 1.2000 -1.6762
H 1.0810 -0.1989 -2.5303
H 1.0221 -1.8357 -0.7476
N -1.5006 -0.2700 2.6159
H -1.4073 -1.3309 0.1528
C -0.4270 -0.3654 1.7290
C -0.4821 -0.8787 0.4966
H 1.5331 1.0381 0.2685
H -0.0174 2.0560 -2.2601
H 2.7072 -0.0205 -0.6318
H 0.4877 0.0861 2.0922
C 0.6483 -0.8605 -0.4608
H -2.2754 -0.8731 2.3902
H -0.6637 1.5321 -0.6859
SMILES: N/C=C/[C@@H]1C[C@@H]1CF

18
C6H10FN
H 1.9518 1.2142 -0.7154
C 1.0571 -0.8089 -0.4807
N -3.2969 0.9140 0.1560
H 3.0016 -0.6967 0.3887
H 2.8891 -1.8036 -0.9979
C -1.9038 0.9761 0.0838
F 2.1816 -2.4965 0.7432
H -3.6435 0.3552 0.9191
H 0.9958 0.3297 1.3787
C 0.4109 0.1534 0.4829
H -1.5301 1.7514 -0.5729
H -1.4473 -0.6307 1.3456
H -3.7498 1.8121 0.1320
C -1.0560 0.1322 0.6795
C 2.3650 -1.4208 -0.1223
H 0.3828 -1.4334 -1.0506
H 0.3677 0.9869 -1.5816
C 1.0241 0.6655 -0.7882
SMILES: N/C=C/[C@@H]1C[C@H]1CF